# Conformers, computed (gas phase, atoms numbered as in the SMILES, hydrogens last, ±0.1 kcal/mol)

## C=CCOC(=O)CCc1ccccc1

conformer  shape                                                                                     energy above the lowest (kcal/mol)
1          C1-C2-C3-O4 -121°; C2-C3-O4-C5 84°; C3-O4-C5-O6 4°; O4-C5-C7-C8 128°; C5-C7-C8-C9 -65°    0.00
2          C1-C2-C3-O4 -117°; C2-C3-O4-C5 -80°; C3-O4-C5-O6 0°; O4-C5-C7-C8 138°; C5-C7-C8-C9 -67°   0.11
3          C1-C2-C3-O4 -124°; C2-C3-O4-C5 -176°; C3-O4-C5-O6 0°; O4-C5-C7-C8 -143°; C5-C7-C8-C9 68°  0.18
4          C1-C2-C3-O4 1°; C2-C3-O4-C5 -178°; C3-O4-C5-O6 -1°; O4-C5-C7-C8 -129°; C5-C7-C8-C9 63°    0.32
5          C1-C2-C3-O4 -125°; C2-C3-O4-C5 178°; C3-O4-C5-O6 3°; O4-C5-C7-C8 47°; C5-C7-C8-C9 58°     0.64

## O=CC[C@@H](Cc1ccncc1)c1ccc(F)cc1

conformer  shape                                                                                        energy above the lowest (kcal/mol)
1          O1-C2-C3-C4 4°; C2-C3-C4-C5 72°; C3-C4-C5-C6 -169°; C4-C5-C6-C7 84°; C3-C4-C12-C13 -52°      0.00
2          O1-C2-C3-C4 4°; C2-C3-C4-C5 69°; C3-C4-C5-C6 60°; C4-C5-C6-C7 84°; C3-C4-C12-C13 -31°        0.55
3          O1-C2-C3-C4 -113°; C2-C3-C4-C5 66°; C3-C4-C5-C6 65°; C4-C5-C6-C7 88°; C3-C4-C12-C13 148°     1.13
4          O1-C2-C3-C4 135°; C2-C3-C4-C5 -180°; C3-C4-C5-C6 -174°; C4-C5-C6-C7 86°; C3-C4-C12-C13 135°  1.34
5          O1-C2-C3-C4 -117°; C2-C3-C4-C5 68°; C3-C4-C5-C6 -173°; C4-C5-C6-C7 85°; C3-C4-C12-C13 130°   1.39